Calculated heats of reaction (gas phase, 298.15 K, machine-learned potential, ±3 kJ/mol)

reaction: type; heat of reaction (kJ/mol)
CSCOC(=O)C(O)Br + O = CSCO + O=C(O)C(O)Br: hydrolysis of the C(=O)-O bond; 15
CC(=O)OC(C=O)NC(=O)c1ccccc1 + ClCl = CC(=O)OC(C=O)NC(=O)c1cccc(Cl)c1 + Cl: chlorination of the aromatic ring; -119
C=CC=CC(N)=O + Br = CC(Br)C=CC(N)=O: addition of hydrogen bromide to the C=C bond; -60